**Computed enthalpies of isomers (gas phase, 298.15 K)**

C12H19NO7S (±4 kJ/mol)

isomer: enthalpy above the lowest of these (kJ/mol)
NS(=O)(=O)[C@@]12CCCC[C@@H]1[C@H](C(=O)OC(=O)O)C[C@H](O)C2: 0.0
CCOc1cc(OC[C@@H](N)[C@@H](CO)O[C@@H](O)C(=O)O)cs1: 239.4

C5H4F3NO2 (±2 kJ/mol)

OCc1nc(C(F)(F)F)co1: 0.0
O=C/N=C/C=C/OC(F)(F)F: 54.8

C5H12NO2PS (±0.8 kJ/mol)

CP(C)[C@@H]1N[C@H]1S(C)(=O)=O: 0.0
CP(C)[C@@H]1N[C@@H]1S(C)(=O)=O: 11.3

C11H8ClF3N2 (±3 kJ/mol)

FC(F)(F)c1ccc(-c2cc(CCl)[nH]n2)cc1: 0.0
FC(F)(F)c1ccc(-c2cc(CCl)n[nH]2)cc1: 1.7